Tautomers (calculated, gas phase, 298.15 K, ±1.9 kJ/mol)

{"tautomer_a": "COCOC(=O)C(O)C(=O)O", "tautomer_b": "COCOC(O)C(=O)C(=O)O", "delta_h_a_to_b_kj_per_mol": 75, "delta_g_a_to_b_kj_per_mol": 75, "b_at_equilibrium": "<1"}
{"tautomer_a": "COCOC(=O)C(O)C(=O)O", "tautomer_b": "COCOC(=O)C(O)=C(O)O", "delta_h_a_to_b_kj_per_mol": 51, "delta_g_a_to_b_kj_per_mol": 49, "b_at_equilibrium": "<1"}
{"tautomer_a": "COCOC(=O)C(O)C(=O)O", "tautomer_b": "COCOC(=O)C(=O)C(O)O", "delta_h_a_to_b_kj_per_mol": 89, "delta_g_a_to_b_kj_per_mol": 83, "b_at_equilibrium": "<1"}
{"tautomer_a": "COCOC(=O)C(O)C(=O)O", "tautomer_b": "COCOC(O)=C(O)C(=O)O", "delta_h_a_to_b_kj_per_mol": 61, "delta_g_a_to_b_kj_per_mol": 61, "b_at_equilibrium": "<1"}
{"tautomer_a": "COCOC(=O)C(O)C(C)(C)C", "tautomer_b": "COCOC(O)C(=O)C(C)(C)C", "delta_h_a_to_b_kj_per_mol": 57, "delta_g_a_to_b_kj_per_mol": 56, "b_at_equilibrium": "<1"}
{"tautomer_a": "COCOC(=O)C(O)C(C)(C)C", "tautomer_b": "COCOC(O)=C(O)C(C)(C)C", "delta_h_a_to_b_kj_per_mol": 106, "delta_g_a_to_b_kj_per_mol": 107, "b_at_equilibrium": "<1"}
{"tautomer_a": "COCOC(=O)C(O)C=O", "tautomer_b": "COCOC(O)C(=O)C=O", "delta_h_a_to_b_kj_per_mol": 65, "delta_g_a_to_b_kj_per_mol": 66, "b_at_equilibrium": "<1"}
{"tautomer_a": "COCOC(=O)C(O)C=O", "tautomer_b": "COCOC(=O)C(=O)CO", "delta_h_a_to_b_kj_per_mol": 5, "delta_g_a_to_b_kj_per_mol": 4, "b_at_equilibrium": 15}
{"tautomer_a": "COCOC(=O)C(O)C=O", "tautomer_b": "COCOC(=O)C(O)=CO", "delta_h_a_to_b_kj_per_mol": -9, "delta_g_a_to_b_kj_per_mol": -7, "b_at_equilibrium": 95}
{"tautomer_a": "COCOC(=O)C(O)C=O", "tautomer_b": "COCOC(O)=C(O)C=O", "delta_h_a_to_b_kj_per_mol": 45, "delta_g_a_to_b_kj_per_mol": 45, "b_at_equilibrium": "<1"}
{"tautomer_a": "COCOC(=O)C(O)CN", "tautomer_b": "COCOC(O)=C(O)CN", "delta_h_a_to_b_kj_per_mol": 102, "delta_g_a_to_b_kj_per_mol": 102, "b_at_equilibrium": "<1"}
{"tautomer_a": "COCOC(=O)C(O)CN", "tautomer_b": "COCOC(O)C(O)=CN", "delta_h_a_to_b_kj_per_mol": 78, "delta_g_a_to_b_kj_per_mol": 77, "b_at_equilibrium": "<1"}
{"tautomer_a": "COCOC(=O)C(O)CN", "tautomer_b": "COCOC(O)C(O)C=N", "delta_h_a_to_b_kj_per_mol": 82, "delta_g_a_to_b_kj_per_mol": 84, "b_at_equilibrium": "<1"}
{"tautomer_a": "COCOC(=O)C(O)CN", "tautomer_b": "COCOC(O)C(=O)CN", "delta_h_a_to_b_kj_per_mol": 60, "delta_g_a_to_b_kj_per_mol": 57, "b_at_equilibrium": "<1"}